Computed positions (Å) and forces (kcal/mol/Å, ±0.2), a distorted molecule. Atoms in the order of the SMILES, hydrogens last

**FCCc1ccccc1**

Energy above the relaxed shape: 5.4 kcal/mol

F1: at (-2.597, 2.748, -0.129); force (2.6, -1.4, 7.7)
C2: at (-1.726, 1.765, 0.335); force (8.2, 11.5, -18.8)
C3: at (-1.013, 1.169, -0.850); force (31.7, 14.4, -7.4)
C4: at (-0.061, 0.089, -0.411); force (21.6, 16.3, 12.5)
C5: at (-0.459, -1.224, -0.249); force (-30.2, -6.0, -21.1)
C6: at (0.388, -2.210, 0.195); force (21.7, -28.4, 17.1)
C7: at (1.712, -1.887, 0.576); force (6.4, -10.2, -7.3)
C8: at (2.165, -0.569, 0.395); force (-42.5, -12.1, 10.5)
C9: at (1.248, 0.410, -0.045); force (14.3, -23.7, -0.1)
H10: at (-1.015, 2.200, 1.038); force (-3.2, 3.0, -1.1)
H11: at (-2.290, 1.005, 0.815); force (-15.8, -13.0, 14.5)
H12: at (-0.459, 1.982, -1.389); force (-9.8, -16.0, 11.1)
H13: at (-1.696, 0.740, -1.549); force (-17.6, -3.1, -9.4)
H14: at (-1.469, -1.479, -0.594); force (8.2, -1.2, 7.6)
H15: at (0.030, -3.263, 0.274); force (7.7, 24.0, -1.3)
H16: at (2.415, -2.677, 0.956); force (-20.8, 20.8, -9.9)
H17: at (3.128, -0.304, 0.760); force (15.6, 6.6, -2.4)
H18: at (1.610, 1.404, -0.140); force (2.0, 18.3, -2.2)